**Computed proton affinities (isolated molecules, 298.15 K, ±0.6 kcal/mol)**

**CS(=O)(=O)CC(=O)Nc1cccc(O)c1**

ion formed	atom	proton affinity (kcal/mol)
CS(=O)(=O)CC(=[OH+])Nc1cccc(O)c1	O	210.1
CS(=O)(=O)CC(=O)Nc1cccc([OH2+])c1	O	185.0

**CC(=O)Oc1cnccc1C=O**

ion formed	atom	proton affinity (kcal/mol)
CC(=O)Oc1c[nH+]ccc1C=O	N	217.4
CC(=O)Oc1cnccc1C=[OH+]	O	197.1
CC(=[OH+])Oc1cnccc1C=O	O	196.1